Isomers, calculated (gas phase, 298.15 K, machine-learned potential, ±1.6 kJ/mol):

C9H11P

isomer	enthalpy above the lowest of these (kJ/mol)
Cc1ccc(/C=C/P)cc1	0.0
C=C[P@@H]Cc1ccccc1	10.9
P/C=C/Cc1ccccc1	15.9

C16H25N3O2

isomer	enthalpy above the lowest of these (kJ/mol)
OCCN1CCCC[C@@H]2[C@H](/N=C/c3ccon3)CCC[C@@H]21	0.0
OCCN1CCCC[C@@H]2[C@@H](/N=C/c3ccon3)CCC[C@@H]21	8.9
OCCN1CCCC[C@@H]2[C@@H](/N=C\c3ccon3)CCC[C@H]21	12.5
OCCN1CCCC[C@@H]2[C@@H](/N=C\c3ccon3)CCC[C@@H]21	13.6